Proton affinities, calculated (isolated molecules, 298.15 K, ±0.02 eV)

**O=CC(OC(F)F)n1ncnc1Cn1cncn1**

ion formed: atom | proton affinity (eV)
- O=CC(OC(F)F)n1ncnc1Cn1c[nH+]cn1: N | 9.623
- O=CC(OC(F)F)n1nc[nH+]c1Cn1cncn1: N | 9.510
- O=CC(OC(F)F)n1ncnc1Cn1cnc[nH+]1: N | 9.358
- O=CC(OC(F)F)n1[nH+]cnc1Cn1cncn1: N | 9.072

**C=C(C)COB(O)O**

- C=C(C)C[OH+]B(O)O: O | 8.370
- C=C(C)COB(O)[OH2+]: O | 8.185

**NC(=O)c1cc(N)n[nH]1**

- NC(=O)c1cc(N)[nH+][nH]1: N | 9.454
- NC(=O)c1cc([NH3+])n[nH]1: N | 8.990
- NC(=[OH+])c1cc(N)n[nH]1: O | 8.894